Vibrations, computed (gas phase, harmonic)

COC[C@H](NF)C(=O)O, C4H8FNO3

Vibrational wavenumbers, cm⁻¹: 61, 79, 103, 130, 146, 220, 270, 291, 363, 373, 507, 587, 643, 690, 758, 852, 878, 959, 1008, 1085, 1120, 1143, 1176, 1191, 1216, 1242, 1264, 1303, 1372, 1394, 1419, 1475, 1484, 1502, 1513, 1528, 1848, 3009, 3032, 3046, 3071, 3084, 3150, 3475, 3688
Zero-point energy: 84.0 kcal/mol
Entropy at 298.15 K (vibrations below 60 cm^-1 counted as 60): 408.7 J/(mol K)
Rotational constants (GHz): 2.604, 1.063, 0.840

O/N=C/[C@H]1NC[C@H]2CCCO[C@H]21, C8H14N2O2

Vibrational wavenumbers, cm⁻¹: 44, 73, 150, 162, 192, 223, 272, 310, 348, 360, 382, 425, 480, 502, 581, 653, 678, 764, 786, 855, 879, 889, 918, 922, 946, 962, 983, 1007, 1034, 1068, 1072, 1087, 1114, 1157, 1162, 1194, 1214, 1237, 1251, 1280, 1288, 1309, 1315, 1332, 1351, 1358, 1370, 1383, 1388, 1408, 1417, 1443, 1479, 1487, 1496, 1510, 1526, 1711, 2976, 2980, 3001, 3019, 3025, 3044, 3047, 3074, 3078, 3096, 3111, 3131, 3559, 3847
Zero-point energy: 141.8 kcal/mol
Entropy at 298.15 K (vibrations below 60 cm^-1 counted as 60): 427.0 J/(mol K)
Rotational constants (GHz): 1.819, 0.630, 0.533

O/N=C/[C@H]1NC[C@H]2CCCO[C@@H]21, C8H14N2O2

Vibrational wavenumbers, cm⁻¹: 61, 71, 145, 164, 198, 224, 287, 323, 349, 386, 390, 420, 480, 506, 508, 604, 609, 705, 772, 853, 882, 902, 907, 944, 960, 977, 1009, 1026, 1050, 1073, 1112, 1129, 1152, 1155, 1176, 1190, 1205, 1216, 1248, 1269, 1280, 1312, 1322, 1327, 1338, 1357, 1379, 1380, 1398, 1416, 1428, 1442, 1484, 1484, 1498, 1509, 1532, 1706, 2939, 2985, 2994, 3002, 3018, 3030, 3040, 3081, 3084, 3092, 3114, 3129, 3564, 3846
Zero-point energy: 141.7 kcal/mol
Entropy at 298.15 K (vibrations below 60 cm^-1 counted as 60): 428.2 J/(mol K)
Rotational constants (GHz): 1.827, 0.568, 0.470

O/N=C/[C@H]1NC[C@@H]2CCCO[C@@H]21, C8H14N2O2

Vibrational wavenumbers, cm⁻¹: 47, 71, 110, 139, 200, 214, 276, 302, 348, 374, 401, 429, 470, 505, 646, 660, 743, 763, 812, 856, 866, 904, 912, 938, 951, 957, 965, 997, 1016, 1045, 1071, 1079, 1110, 1130, 1138, 1168, 1210, 1234, 1254, 1270, 1278, 1294, 1311, 1329, 1333, 1347, 1365, 1373, 1383, 1399, 1409, 1432, 1478, 1494, 1502, 1507, 1520, 1703, 3005, 3036, 3044, 3048, 3055, 3065, 3081, 3086, 3093, 3109, 3110, 3132, 3510, 3845
Zero-point energy: 141.9 kcal/mol
Entropy at 298.15 K (vibrations below 60 cm^-1 counted as 60): 430.1 J/(mol K)
Rotational constants (GHz): 1.713, 0.607, 0.571

Cc1cc(-c2ccco2)no1, C8H7NO2

Vibrational wavenumbers, cm⁻¹: 44, 95, 118, 118, 226, 311, 369, 372, 475, 606, 628, 650, 684, 718, 751, 810, 835, 888, 899, 905, 936, 989, 1014, 1028, 1032, 1070, 1093, 1115, 1182, 1222, 1262, 1306, 1412, 1419, 1421, 1486, 1499, 1516, 1551, 1653, 1663, 3056, 3127, 3154, 3264, 3276, 3286, 3295
Zero-point energy: 85.5 kcal/mol
Entropy at 298.15 K (vibrations below 60 cm^-1 counted as 60): 397.6 J/(mol K)
Rotational constants (GHz): 4.003, 0.621, 0.539